**Computed bond dissociation enthalpy by substituent (isolated molecules, 298.15 K, ±0.02 eV)**

substituent: molecule, product, bond dissociation enthalpy (eV)
H: CC(N=O)[N+](=O)[O-], C[C](N=O)[N+](=O)[O-] + [H], 3.018
methyl: CCC(N=O)[N+](=O)[O-], CC[C](N=O)[N+](=O)[O-] + [H], 3.045
trifluoromethyl: O=NC(CC(F)(F)F)[N+](=O)[O-], O=N[C](CC(F)(F)F)[N+](=O)[O-] + [H], 3.074
methoxycarbonyl: COC(=O)CC(N=O)[N+](=O)[O-], COC(=O)C[C](N=O)[N+](=O)[O-] + [H], 3.083
methoxy: COCC(N=O)[N+](=O)[O-], COC[C](N=O)[N+](=O)[O-] + [H], 3.083
4-cyanophenyl: N#Cc1ccc(CC(N=O)[N+](=O)[O-])cc1, N#Cc1ccc(C[C](N=O)[N+](=O)[O-])cc1 + [H], 3.071

carbamoyl: NC(=O)c1cc2ccc(C=O)cc2o1, NC(=O)c1cc2[c]cc(C=O)cc2o1 + [H], 4.950
methoxycarbonyl: COC(=O)c1cc2ccc(C=O)cc2o1, COC(=O)c1cc2[c]cc(C=O)cc2o1 + [H], 4.938
ethyl: CCc1cc2ccc(C=O)cc2o1, CCc1cc2[c]cc(C=O)cc2o1 + [H], 4.924
methylsulfonyl: CS(=O)(=O)c1cc2ccc(C=O)cc2o1, CS(=O)(=O)c1cc2[c]cc(C=O)cc2o1 + [H], 4.948
benzyl: O=Cc1ccc2cc(Cc3ccccc3)oc2c1, O=Cc1c[c]c2cc(Cc3ccccc3)oc2c1 + [H], 4.927
mercapto: O=Cc1ccc2cc(S)oc2c1, O=Cc1c[c]c2cc(S)oc2c1 + [H], 4.941
methoxy: COc1cc2ccc(C=O)cc2o1, COc1cc2[c]cc(C=O)cc2o1 + [H], 4.935
acetyl: CC(=O)c1cc2ccc(C=O)cc2o1, CC(=O)c1cc2[c]cc(C=O)cc2o1 + [H], 4.940
acetamido: CC(=O)Nc1cc2ccc(C=O)cc2o1, CC(=O)Nc1cc2[c]cc(C=O)cc2o1 + [H], 4.927
isopropyl: CC(C)c1cc2ccc(C=O)cc2o1, CC(C)c1cc2[c]cc(C=O)cc2o1 + [H], 4.929
cyano: N#Cc1cc2ccc(C=O)cc2o1, N#Cc1cc2[c]cc(C=O)cc2o1 + [H], 4.942
bromo: O=Cc1ccc2cc(Br)oc2c1, O=Cc1c[c]c2cc(Br)oc2c1 + [H], 4.938
aminomethyl: NCc1cc2ccc(C=O)cc2o1, NCc1cc2[c]cc(C=O)cc2o1 + [H], 4.928
formyl: O=Cc1ccc2cc(C=O)oc2c1, O=Cc1c[c]c2cc(C=O)oc2c1 + [H], 4.942
tert-butyl: CC(C)(C)c1cc2ccc(C=O)cc2o1, CC(C)(C)c1cc2[c]cc(C=O)cc2o1 + [H], 4.925
carboxy: O=Cc1ccc2cc(C(=O)O)oc2c1, O=Cc1c[c]c2cc(C(=O)O)oc2c1 + [H], 4.941
hydroxy: O=Cc1ccc2cc(O)oc2c1, O=Cc1c[c]c2cc(O)oc2c1 + [H], 4.942
ethynyl: C#Cc1cc2ccc(C=O)cc2o1, C#Cc1cc2[c]cc(C=O)cc2o1 + [H], 4.933
H: O=Cc1ccc2ccoc2c1, O=Cc1c[c]c2ccoc2c1 + [H], 4.924
trifluoromethyl: O=Cc1ccc2cc(C(F)(F)F)oc2c1, O=Cc1c[c]c2cc(C(F)(F)F)oc2c1 + [H], 4.942